**Proton affinities of CN(C)c1cn[nH]c1 (computed, isolated molecules, 298.15 K, ±0.02 eV)**

{"ion_formed": "C[NH+](C)c1cn[nH]c1", "atom": "N", "proton_affinity_ev": 9.613}
{"ion_formed": "CN(C)c1c[nH][nH+]c1", "atom": "N", "proton_affinity_ev": 9.563}